Enthalpies of isomers (computed, gas phase, 298.15 K, from a machine-learned potential, ±0.2 kcal/mol)

**C9H13FO2S**

isomer,enthalpy above the lowest of these (kcal/mol)
O=C(O)[C@]12CC[C@H]1CC[C@H](F)CS2,0.0
O=C(O)[C@]12CC[C@H]1CC[C@@H](F)CS2,0.3
O=C(O)[C@]12CC[C@@H]1CC[C@H](F)CS2,5.4
O=C(O)[C@]12CC[C@@H]1CC[C@@H](F)CS2,6.1

**C10H16O4S**

isomer,enthalpy above the lowest of these (kcal/mol)
C=C[C@H]1CC[C@H](C(=O)O)[C@@H](S(C)(=O)=O)C1,0.0
C=C[C@H]1CC[C@@H](C(=O)O)[C@@H](S(C)(=O)=O)C1,1.1
C=C[C@H]1CC[C@@H](C(=O)O)[C@H](S(C)(=O)=O)C1,1.2
C=C[C@H]1CC[C@H](C(=O)O)[C@H](S(C)(=O)=O)C1,2.7

**C6H12O2S**

isomer,enthalpy above the lowest of these (kcal/mol)
C[S@](=O)[C@@H]1C[C@H]1CCO,0.0
C[S@](=O)[C@@H]1C[C@@H]1CCO,1.7
C[S@](=O)[C@H]1C[C@@H]1CCO,2.5
C[S@](=O)[C@H]1C[C@H]1CCO,2.9

**C12H19N3O6**

isomer,enthalpy above the lowest of these (kcal/mol)
CC(=O)N[C@H]1[C@@H](C(=O)O)OCC[C@@H]1/C(=C/[N+](=O)[O-])N(C)C,0.0
CC(=O)N[C@H]1[C@H](/C(=C/[N+](=O)[O-])N(C)C)CCO[C@@H]1C(=O)O,0.1
CC(=O)N[C@H]1[C@H](C(=O)O)OCC[C@H]1/C(=C\[N+](=O)[O-])N(C)C,1.6
CC(=O)N[C@H]1[C@H](/C(=C\[N+](=O)[O-])N(C)C)CCO[C@@H]1C(=O)O,1.7

**C9H17NOS2**

isomer,enthalpy above the lowest of these (kcal/mol)
CC(C)[C@]12CCS[C@H]1N[C@@H](O)SC2,0.0
CC(C)[C@]12CCS[C@H]1N[C@H](O)SC2,1.1
CC(C)[C@]12CCS[C@@H]1N[C@@H](O)SC2,7.3
CC(C)[C@]12CCS[C@@H]1N[C@H](O)SC2,8.3

**C6H8BNO4**

isomer,enthalpy above the lowest of these (kcal/mol)
O=[N+]([O-])[C@@H]1C=C[C@H](B(O)O)C=C1,0.0
O=[N+]([O-])[C@@H]1C=C[C@@H](B(O)O)C=C1,4.6

**C12H11NO**

isomer,enthalpy above the lowest of these (kcal/mol)
N#C/C=C/C(=O)CCc1ccccc1,0.0
N#C/C=C\C(=O)CCc1ccccc1,1.4

**C9H10N2O2**

isomer,enthalpy above the lowest of these (kcal/mol)
NC(=O)[C@H]1C[N@]1Oc1ccccc1,0.0
NC(=O)[C@H]1C[N@@]1Oc1ccccc1,3.0